# Computed dissociation curves (isolated molecules, molecules kept rigid in the shapes that they have in contact, zero with the same shapes far apart, ±0.4 kJ/mol)

## C/N=C/CBr and CS, Br···S

distance (Å): interaction energy (kJ/mol)
3.79: -11
3.99: -16
4.19: -17
4.39: -16
4.59: -15
4.89: -12
5.19: -9
5.69: -6
6.19: -4
7.19: -2
8.19: -1
10.19: 0

## O=C[C@@H]1CCO1 and Oc1ccccc1, O···H

1.52: -20
1.72: -39
1.92: -43
2.12: -41
2.32: -36
2.62: -28
2.92: -22
3.42: -14
3.92: -9
4.92: -4
5.92: -2
7.92: -1

## C=NCC=O and ClC(Cl)Cl, C···Cl

3.28: -17
3.48: -28
3.68: -30
3.88: -29
4.08: -26
4.38: -21
4.68: -16
5.18: -11
5.68: -7
6.68: -4
7.68: -2
9.68: -1

## FCCCCCl and c1ccccc1, C···C

3.24: -10
3.44: -19
3.64: -21
3.84: -20
4.04: -17
4.34: -14
4.64: -10
5.14: -6
5.64: -4
6.64: -2
7.64: -1
9.64: 0